**Geometry, computed (gas phase, Å, at the energy minimum)**

COc1nc(O)c[nH]1, C4H6N2O2

14
C4H6N2O2
C 2.251 0.586 0.783
O 1.442 -0.591 0.778
C 0.242 -0.420 0.223
N -0.249 0.682 -0.288
C -1.503 0.318 -0.719
O -2.312 1.221 -1.313
C -1.769 -0.991 -0.472
N -0.606 -1.460 0.151
H 1.766 1.375 1.353
H 3.185 0.295 1.248
H 2.420 0.933 -0.234
H -1.826 2.049 -1.328
H -2.622 -1.612 -0.662
H -0.419 -2.387 0.480

Rotational constants (GHz): 4.809, 1.540, 1.175

COc1nc(S(C)(=O)=O)c[nH]1, C5H8N2O3S

19
C5H8N2O3S
C -3.019 -0.383 -1.104
O -2.004 -1.374 -1.305
C -0.798 -0.993 -0.899
N -0.459 0.133 -0.337
C 0.904 -0.005 -0.130
S 1.882 1.260 0.560
C 1.166 1.481 2.156
O 3.199 0.714 0.710
O 1.681 2.470 -0.175
C 1.363 -1.212 -0.561
N 0.248 -1.846 -1.065
H -3.128 -0.170 -0.044
H -3.928 -0.816 -1.506
H -2.758 0.532 -1.629
H 1.302 0.572 2.735
H 1.693 2.316 2.612
H 0.113 1.717 2.025
H 2.346 -1.643 -0.556
H 0.198 -2.754 -1.489

Rotational constants (GHz): 2.131, 0.598, 0.521

COc1nc(S)c[nH]1, C4H6N2OS

14
C4H6N2OS
C -1.001 -0.199 -2.297
O 0.165 -0.714 -1.649
C 0.314 -0.284 -0.397
N -0.481 0.499 0.278
C 0.130 0.612 1.521
S -0.484 1.641 2.795
C 1.288 -0.105 1.559
N 1.404 -0.679 0.305
H -1.894 -0.487 -1.749
H -0.998 -0.636 -3.288
H -0.951 0.886 -2.350
H -1.641 0.992 2.973
H 2.009 -0.259 2.340
H 2.140 -1.266 -0.040

Rotational constants (GHz): 4.151, 1.046, 0.844

COc1nc([N+](=O)[O-])c[nH]1, C4H5N3O3

15
C4H5N3O3
C 0.783 1.968 -1.696
O 1.024 0.555 -1.653
C 0.442 -0.056 -0.630
N -0.291 0.475 0.308
C -0.625 -0.600 1.089
N -1.444 -0.464 2.262
O -1.693 -1.501 2.872
O -1.830 0.649 2.570
C -0.104 -1.772 0.632
N 0.593 -1.402 -0.495
H 1.311 2.322 -2.573
H -0.283 2.161 -1.778
H 1.166 2.439 -0.795
H -0.167 -2.778 0.997
H 1.118 -1.996 -1.110

Rotational constants (GHz): 3.216, 0.872, 0.689

CS(=O)(=O)c1c[nH]c(-c2ccccc2)n1, C10H10N2O2S

25
C10H10N2O2S
C -3.709 -0.101 -1.668
S -2.943 -1.667 -1.412
O -2.935 -2.394 -2.649
O -3.519 -2.248 -0.239
C -1.282 -1.234 -1.094
C -0.200 -1.672 -1.805
N 0.872 -1.099 -1.180
C 0.403 -0.343 -0.140
C 1.265 0.427 0.756
C 2.586 0.727 0.422
C 3.380 1.460 1.295
C 2.859 1.903 2.505
C 1.539 1.610 2.839
C 0.744 0.876 1.971
N -0.909 -0.410 -0.066
H -3.253 0.381 -2.528
H -3.581 0.491 -0.766
H -4.761 -0.306 -1.851
H -0.122 -2.320 -2.658
H 1.837 -1.251 -1.411
H 2.999 0.415 -0.529
H 4.401 1.691 1.026
H 3.476 2.475 3.183
H 1.131 1.953 3.779
H -0.280 0.637 2.218

Rotational constants (GHz): 1.634, 0.255, 0.233

CS(=O)(=O)c1c[nH]c(C#N)n1, C5H5N3O2S

16
C5H5N3O2S
C 2.483 0.511 0.490
S 0.985 0.919 1.321
O 0.811 2.335 1.249
O 0.937 0.241 2.582
C -0.231 0.144 0.324
C -1.171 -0.748 0.771
N -1.924 -1.038 -0.327
C -1.404 -0.329 -1.372
C -1.948 -0.419 -2.686
N -2.419 -0.529 -3.737
N -0.375 0.402 -1.010
H 2.419 0.884 -0.529
H 3.275 1.018 1.036
H 2.623 -0.566 0.515
H -1.345 -1.169 1.743
H -2.715 -1.657 -0.370

Rotational constants (GHz): 2.549, 0.558, 0.508